# Car cut from zinc oxide, Zn14O14, calculated

Root-mean-square spreads of the atoms along three axes (Å): as cut 2.9 × 2.4 × 2.0, relaxed 3.2 × 2.5 × 1.4

Energy released: 26.2 eV, ±2%

As cut (Å):
Zn (-4.59, 0.02, 0.01); Zn (-4.50, 4.57, 0.02); O (-3.39, -1.15, -1.13); O (-3.41, 1.14, 1.12); O (-3.43, 3.39, -1.13); Zn (-2.27, -2.27, -0.01); Zn (-2.24, -0.00, 2.29); Zn (-2.25, 2.26, 0.00); Zn (-2.26, 2.27, 4.57); O (-1.13, -1.14, 1.13); O (-1.15, -1.16, 5.72); O (-1.12, 1.14, 3.43); Zn (-0.00, 0.00, 4.57); Zn (0.00, 2.30, 2.27); O (1.17, -1.17, 3.41); O (1.15, 1.12, 1.13); O (1.14, 1.16, 5.72); Zn (2.27, -2.32, 0.01); Zn (2.28, -0.01, 2.30); Zn (2.27, 2.26, -0.03); O (3.38, -3.42, -1.16); O (3.43, -1.14, 1.12); O (3.41, 1.13, -1.17); O (3.39, 3.40, 1.13); O (3.41, 5.67, -1.13); Zn (4.57, -4.58, -0.01); Zn (4.53, 2.25, 2.25); Zn (4.53, 4.51, -0.04)

Relaxed (Å):
Zn (-4.12, -0.39, 0.23); Zn (-5.95, 3.89, 1.21); O (-3.30, -1.45, -0.97); O (-4.01, 0.48, 1.79); O (-4.21, 3.87, 1.62); Zn (-1.73, -1.41, -0.10); Zn (-2.51, -0.23, 2.69); Zn (-3.30, 2.39, 2.01); Zn (-0.64, 0.99, 4.13); O (-0.88, -0.77, 1.34); O (-1.48, -0.73, 4.17); O (-1.60, 1.76, 2.62); Zn (0.04, -1.50, 3.23); Zn (-0.18, 1.07, 1.45); O (1.07, -2.99, 3.10); O (1.41, 1.81, 0.82); O (1.01, 0.46, 3.37); Zn (4.61, -0.62, 2.80); Zn (2.36, 1.24, 2.37); Zn (1.96, 2.48, -0.85); O (4.52, -2.28, 3.32); O (4.28, 1.06, 2.25); O (1.81, 2.97, -2.57); O (4.00, 2.58, -0.86); O (5.14, 3.35, -3.79); Zn (2.79, -2.73, 3.26); Zn (4.51, 1.82, 0.60); Zn (3.59, 3.10, -2.89)

---

# Car cut from zinc oxide, Zn17O17, heated, 1.5 ps at each temperature

temperature (K)  bonds left from before heating  pieces  outcome
300              100%                            1       bends but holds
700              96%                             1       bends but holds
1100             84%                             1       rearranges
1600             70%                             2       loses a piece
2200             64%                             2       loses its order and sheds a piece

Pieces at the end of 1600 K: Zn16O17 and Zn

---

# Chair cut from magnesium oxide, Mg21O21

Root-mean-square spreads of the atoms along three axes (Å): as cut 3.4 × 2.6 × 2.3, relaxed 3.3 × 2.1 × 1.3

Energy released: 41.1 eV, ±2%

As cut (Å):
Mg -4.19 -4.18 -4.13
O -4.15 -4.18 -2.09
Mg -4.16 -4.17 0.00
Mg -4.17 2.08 -6.22
O -4.14 2.08 -4.15
Mg -4.14 2.10 -2.04
Mg -2.09 -4.15 -6.20
O -2.06 -4.17 -4.14
Mg -2.09 -4.15 -2.08
O -2.06 -4.13 0.01
Mg -2.07 -2.08 0.04
O -2.09 -2.09 2.07
Mg -2.06 -2.08 4.17
O -2.11 0.01 0.02
Mg -2.09 -0.00 2.06
O -2.06 0.02 4.19
Mg -2.09 0.01 6.19
O -2.07 2.09 -6.27
Mg -2.10 2.03 -4.11
O -2.07 2.08 -2.07
Mg -2.09 2.07 -0.05
O -2.10 2.02 2.09
Mg -2.07 2.10 4.17
O -2.06 2.06 6.28
O 0.03 -2.07 0.00
Mg -0.00 -0.00 -0.02
O 0.02 2.09 -0.01
Mg 2.02 -4.17 -6.24
O 2.04 -4.21 -4.15
Mg 2.06 -4.14 -2.04
O 2.05 -4.16 0.02
O 2.11 -2.08 -6.29
Mg 2.06 -2.03 -4.13
O 2.08 -2.04 -2.06
Mg 2.08 -2.13 0.01
O 2.07 0.01 0.02
Mg 2.10 2.06 -4.15
O 2.06 2.06 -2.09
Mg 2.07 2.09 0.02
O 4.16 2.05 -4.16
Mg 4.13 2.09 -2.10
O 4.13 2.13 0.04

Relaxed (Å):
Mg -2.28 -4.30 -2.24
O -4.04 -4.32 -1.72
Mg -3.52 -3.68 -0.08
Mg -2.61 0.91 -2.29
O -4.00 0.87 -0.99
Mg -3.51 2.67 -0.57
Mg -0.49 -1.50 -2.94
O -0.72 -3.62 -3.08
Mg 0.24 -3.64 -1.26
O -1.55 -3.79 -0.39
Mg -1.47 -1.91 0.19
O -3.37 -2.04 0.93
Mg -4.15 -1.65 2.60
O -1.38 0.02 0.63
Mg -3.38 0.09 0.68
O -4.19 0.24 2.51
Mg -5.09 0.59 4.19
O -1.05 0.35 -3.19
Mg -0.09 1.87 -2.17
O -1.86 2.55 -1.54
Mg -1.16 2.05 0.36
O -2.83 2.63 1.19
Mg -3.66 2.23 2.81
O -4.61 2.32 4.40
O 0.10 -1.66 -1.05
Mg 0.55 -0.06 0.09
O 0.61 1.87 -0.32
Mg 0.52 -3.49 -4.53
O 2.37 -3.72 -4.73
Mg 3.09 -3.55 -3.00
O 2.12 -3.69 -1.40
O 0.52 -1.58 -4.57
Mg 2.52 -1.74 -4.88
O 3.30 -1.59 -2.97
Mg 2.40 -1.75 -1.20
O 2.42 -0.26 -0.07
Mg 0.89 0.34 -4.45
O 1.60 1.29 -2.87
Mg 2.44 1.42 -1.01
O 2.67 0.12 -5.20
Mg 3.37 0.40 -3.43
O 4.13 1.62 -2.05

---

# Cross cut from lithium fluoride, Li20F20

Root-mean-square spreads of the atoms along three axes (Å): as cut 2.7 × 2.5 × 2.3, relaxed 2.5 × 2.4 × 1.4

Energy released: 19.3 eV, ±2%

---

# Cup cut from silicon, H82Si78, heated, 1.5 ps at each temperature

| temperature (K) | bonds left from before heating | pieces | outcome |
| --- | --- | --- | --- |
| 300 | 100% | 1 | holds its shape |
| 700 | 100% | 1 | holds its shape |
| 1100 | 100% | 1 | holds its shape |
| 1600 | 100% | 1 | holds its shape |
| 2200 | 99% | 1 | holds its shape |

---

# Dog cut from silver chloride, Ag20Cl20

Root-mean-square spreads of the atoms along three axes (Å): as cut 5.5 × 3.2 × 1.7, relaxed 4.1 × 2.4 × 1.7

Energy released: 14.0 eV, ±2%

As cut (Å):
Ag -8.10 -0.00 2.72
Ag -5.39 -2.70 -2.68
Cl -5.39 -2.69 -0.04
Ag -5.36 -0.02 -5.37
Cl -5.44 0.02 -2.70
Ag -5.38 0.02 0.03
Cl -5.42 -0.01 2.69
Cl -5.41 2.70 -5.39
Ag -5.39 2.71 -2.67
Cl -5.39 2.68 -0.02
Ag -5.40 2.69 2.70
Cl -2.69 0.01 0.00
Ag -2.72 -0.01 2.69
Ag -2.72 2.69 -0.03
Cl -2.67 2.67 2.68
Ag -0.01 0.00 0.04
Cl -0.01 -0.02 2.69
Cl -0.01 2.69 -0.04
Ag 0.01 2.67 2.71
Cl 2.68 0.04 0.02
Ag 2.67 -0.02 2.69
Ag 2.72 2.73 -0.02
Cl 2.71 2.69 2.70
Cl 5.37 -2.70 -5.39
Ag 5.38 -2.67 -2.71
Cl 5.43 -2.69 0.02
Ag 5.41 -0.02 -5.41
Cl 5.40 -0.02 -2.73
Ag 5.42 -0.01 -0.00
Cl 5.38 -0.01 2.68
Cl 5.41 2.74 -5.40
Ag 5.40 2.69 -2.67
Cl 5.40 2.70 0.01
Ag 5.41 2.70 2.70
Cl 8.07 0.02 0.01
Ag 8.12 -0.00 2.70
Cl 8.10 0.01 5.39
Ag 8.09 0.02 8.09
Ag 10.80 0.01 5.41
Cl 10.81 -0.01 8.09

Relaxed (Å):
Ag (-5.42, 0.76, 1.54); Ag (-3.31, -0.25, -0.74); Cl (-5.60, 0.47, -0.83); Ag (-1.92, 1.33, -2.82); Cl (-1.08, -0.66, -1.79); Ag (-1.61, 2.03, 0.09); Cl (-5.30, 0.76, 3.91); Cl (-3.35, 3.01, -3.61); Ag (-4.06, 2.91, -1.31); Cl (-4.08, 3.42, 1.05); Ag (-3.48, 2.26, 3.68); Cl (-2.03, 0.17, 1.65); Ag (-0.38, 1.74, 3.79); Ag (-1.56, 4.40, 1.69); Cl (-1.63, 3.82, 4.08); Ag (0.45, -0.36, 1.44); Cl (0.72, -0.41, 4.13); Cl (-0.89, 4.30, -0.68); Ag (1.19, 2.69, -0.82); Cl (2.31, -0.91, -0.13); Ag (2.98, -0.36, 3.24); Ag (3.43, 1.33, 0.64); Cl (1.28, 2.44, 1.68); Cl (2.38, -2.80, -3.73); Ag (4.30, -1.68, -2.86); Cl (5.73, -3.03, -0.93); Ag (1.42, -0.77, -2.82); Cl (5.86, 0.26, -2.73); Ag (6.91, -0.98, -0.47); Cl (5.14, 0.33, 2.29); Cl (1.29, 1.78, -3.12); Ag (3.63, 1.26, -2.62); Cl (4.26, 3.26, -0.84); Ag (6.22, 2.00, -0.23); Cl (8.29, 0.86, 0.37); Ag (4.19, -2.55, 0.91); Cl (3.45, -3.08, 3.19); Ag (5.74, -2.66, 3.58); Ag (7.84, -0.56, 2.31); Cl (8.01, -2.20, 4.01)